# Conformers (calculated, gas phase, atoms numbered as in the SMILES, hydrogens last, machine-learned potential, ±0.1 kcal/mol)

## CCOC1(NC(=O)c2ccnnc2)NCCN1

conformer: shape | relative energy (kcal/mol)
1: C1-C2-O3-C4 -169°; C2-O3-C4-N5 -169°; O3-C4-N5-C6 73°; C4-N5-C6-O7 6°; N5-C6-C8-C9 159°; hydrogen bond N17-H···O7 2.14 Å | 0.00
2: C1-C2-O3-C4 104°; C2-O3-C4-N5 -169°; O3-C4-N5-C6 74°; C4-N5-C6-O7 9°; N5-C6-C8-C9 26°; hydrogen bond N17-H···O7 2.11 Å | 1.09
3: C1-C2-O3-C4 169°; C2-O3-C4-N5 -77°; O3-C4-N5-C6 -179°; C4-N5-C6-O7 -7°; N5-C6-C8-C9 -160°; hydrogen bond N17-H···O7 2.20 Å | 1.98
4: C1-C2-O3-C4 107°; C2-O3-C4-N5 75°; O3-C4-N5-C6 178°; C4-N5-C6-O7 7°; N5-C6-C8-C9 161°; hydrogen bond N17-H···O7 2.21 Å | 2.48
5: C1-C2-O3-C4 -170°; C2-O3-C4-N5 77°; O3-C4-N5-C6 -180°; C4-N5-C6-O7 7°; N5-C6-C8-C9 -21°; hydrogen bond N14-H···O7 2.17 Å | 2.54

## CC(C)(C)/C(O)=C/C(=O)C[C@@H]1CO1

1: C1-C2-C5-O6 57°; C2-C5-O6-H23 179°; C5-C7-C8-O9 0°; C7-C8-C10-C11 -81°; C8-C10-C11-C12 148°; hydrogen bond O6-H···O9 1.63 Å | 0.00
2: C1-C2-C5-O6 -180°; C2-C5-O6-H23 180°; C5-C7-C8-O9 1°; C7-C8-C10-C11 -179°; C8-C10-C11-C12 -93°; hydrogen bond O6-H···O9 1.64 Å | 0.19
3: C1-C2-C5-O6 60°; C2-C5-O6-H23 179°; C5-C7-C8-O9 0°; C7-C8-C10-C11 -114°; C8-C10-C11-C12 149°; hydrogen bond O6-H···O9 1.62 Å | 0.27
4: C1-C2-C5-O6 -179°; C2-C5-O6-H23 180°; C5-C7-C8-O9 1°; C7-C8-C10-C11 -138°; C8-C10-C11-C12 153°; hydrogen bond O6-H···O9 1.62 Å | 0.35
5: C1-C2-C5-O6 -179°; C2-C5-O6-H23 -179°; C5-C7-C8-O9 0°; C7-C8-C10-C11 83°; C8-C10-C11-C12 19°; hydrogen bond O6-H···O9 1.63 Å | 0.49

## CC(C)(C)/C(O)=C\C(=O)C[C@@H]1CO1

1: C1-C2-C5-O6 0°; C2-C5-O6-H23 180°; C5-C7-C8-O9 0°; C7-C8-C10-C11 -179°; C8-C10-C11-C12 -94° | 0.00
2: C1-C2-C5-O6 7°; C2-C5-O6-H23 177°; C5-C7-C8-O9 -8°; C7-C8-C10-C11 89°; C8-C10-C11-C12 26° | 0.35
3: C1-C2-C5-O6 0°; C2-C5-O6-H23 0°; C5-C7-C8-O9 0°; C7-C8-C10-C11 -178°; C8-C10-C11-C12 -95° | 0.57
4: C1-C2-C5-O6 0°; C2-C5-O6-H23 -180°; C5-C7-C8-O9 0°; C7-C8-C10-C11 88°; C8-C10-C11-C12 -94° | 0.82
5: C1-C2-C5-O6 -124°; C2-C5-O6-H23 -179°; C5-C7-C8-O9 9°; C7-C8-C10-C11 65°; C8-C10-C11-C12 143° | 1.62

## C=CC[C@@H](CCC(C)=O)OC(C)=O

1: C1-C2-C3-C4 121°; C2-C3-C4-C5 -58°; C3-C4-C5-C6 -174°; C4-C5-C6-C7 66°; C5-C6-C7-C8 -161° | 0.00
2: C1-C2-C3-C4 119°; C2-C3-C4-C5 177°; C3-C4-C5-C6 -167°; C4-C5-C6-C7 -81°; C5-C6-C7-C8 162° | 0.32
3: C1-C2-C3-C4 -118°; C2-C3-C4-C5 69°; C3-C4-C5-C6 176°; C4-C5-C6-C7 -82°; C5-C6-C7-C8 141° | 1.88
4: C1-C2-C3-C4 109°; C2-C3-C4-C5 63°; C3-C4-C5-C6 179°; C4-C5-C6-C7 177°; C5-C6-C7-C8 -179° | 2.02
5: C1-C2-C3-C4 126°; C2-C3-C4-C5 -53°; C3-C4-C5-C6 -58°; C4-C5-C6-C7 -66°; C5-C6-C7-C8 170° | 2.21

## CS(=O)(=O)O[C@@H]1CCC[C@@H](C(=O)O)C1

1: C1-S2-O5-C6 -77°; S2-O5-C6-C7 -100°; C9-C10-C11-O12 127°; C10-C11-O13-H26 -179°; O5 on C6 equatorial; C11 on C10 axial | 0.00
2: C1-S2-O5-C6 -153°; S2-O5-C6-C7 -68°; C9-C10-C11-O12 103°; C10-C11-O13-H26 177°; O5 on C6 axial; C11 on C10 equatorial | 0.26
3: C1-S2-O5-C6 -150°; S2-O5-C6-C7 -68°; C9-C10-C11-O12 127°; C10-C11-O13-H26 -179°; O5 on C6 equatorial; C11 on C10 axial | 1.38
4: C1-S2-O5-C6 178°; S2-O5-C6-C7 -101°; C9-C10-C11-O12 -8°; C10-C11-O13-H26 179°; O5 on C6 equatorial; C11 on C10 axial | 1.69
5: C1-S2-O5-C6 171°; S2-O5-C6-C7 -102°; C9-C10-C11-O12 115°; C10-C11-O13-H26 179°; O5 on C6 equatorial; C11 on C10 axial | 1.80

## NC(=O)C/C=C\CC(=O)O

1: H11-N1-C2-O3 -170°; N1-C2-C4-C5 -89°; C2-C4-C5-C6 119°; C5-C6-C7-C8 -91°; C6-C7-C8-O9 79°; hydrogen bond N1-H···O9 2.03 Å | 0.00
2: H11-N1-C2-O3 172°; N1-C2-C4-C5 81°; C2-C4-C5-C6 -119°; C5-C6-C7-C8 93°; C6-C7-C8-O9 -68°; hydrogen bond N1-H···O9 2.01 Å | 0.07
3: H11-N1-C2-O3 0°; N1-C2-C4-C5 127°; C2-C4-C5-C6 86°; C5-C6-C7-C8 -119°; C6-C7-C8-O9 -107°; hydrogen bond O10-H···O3 1.75 Å | 0.41
4: H11-N1-C2-O3 -1°; N1-C2-C4-C5 -54°; C2-C4-C5-C6 112°; C5-C6-C7-C8 -115°; C6-C7-C8-O9 -115° | 2.11